**Vibrations, calculated (isolated molecules, harmonic)**

CC(=O)N1CC[C@H](S)CC1=O, C7H11NO2S

Harmonic vibrations (cm^-1): 38, 79, 91, 178, 184, 221, 238, 253, 284, 301, 387, 421, 456, 471, 572, 592, 631, 646, 691, 755, 869, 913, 937, 948, 977, 1037, 1046, 1067, 1107, 1153, 1177, 1187, 1252, 1273, 1297, 1302, 1321, 1339, 1364, 1389, 1412, 1428, 1463, 1464, 1485, 1492, 1526, 1759, 1760, 2692, 3030, 3034, 3044, 3052, 3074, 3110, 3133, 3140, 3157, 3173
Zero-point energy: 465.8 kJ/mol
Entropy at 298.15 K (vibrations below 60 cm^-1 counted as 60): 436.5 J/(mol K)
Rotational constants (GHz): 2.190, 0.538, 0.445

O=C(O)C(=O)/C=C/[C@H](O)S, C5H6O4S

Harmonic vibrations (cm^-1): 32, 65, 92, 110, 162, 243, 254, 284, 311, 359, 409, 414, 471, 544, 605, 672, 723, 728, 798, 887, 895, 933, 990, 1024, 1102, 1159, 1210, 1240, 1293, 1318, 1336, 1408, 1426, 1678, 1733, 1842, 2697, 3018, 3186, 3238, 3658, 3836
Zero-point energy: 289.4 kJ/mol
Entropy at 298.15 K (vibrations below 60 cm^-1 counted as 60): 431.9 J/(mol K)
Rotational constants (GHz): 2.675, 0.464, 0.420

COC(=O)/C(O)=C/C(=O)CB(O)O, C6H9BO6

Harmonic vibrations (cm^-1): 23, 36, 66, 89, 117, 134, 156, 188, 198, 256, 284, 350, 354, 382, 432, 480, 519, 536, 594, 628, 685, 752, 792, 801, 816, 849, 884, 896, 916, 968, 1029, 1035, 1105, 1116, 1149, 1159, 1186, 1224, 1285, 1326, 1377, 1413, 1443, 1461, 1471, 1482, 1498, 1506, 1634, 1686, 1788, 3026, 3070, 3126, 3153, 3190, 3246, 3262, 3719, 3852
Zero-point energy: 431.8 kJ/mol
Entropy at 298.15 K (vibrations below 60 cm^-1 counted as 60): 485.5 J/(mol K)
Rotational constants (GHz): 2.346, 0.296, 0.272

COCC(=N)Cc1ccc(N)cc1, C10H14N2O

Harmonic vibrations (cm^-1): 30, 34, 52, 96, 144, 165, 176, 268, 273, 286, 335, 375, 399, 416, 424, 448, 506, 568, 626, 640, 653, 729, 775, 825, 834, 845, 854, 918, 952, 972, 978, 984, 1035, 1063, 1086, 1097, 1143, 1162, 1187, 1197, 1201, 1226, 1232, 1303, 1309, 1319, 1336, 1354, 1363, 1430, 1472, 1474, 1479, 1493, 1501, 1517, 1558, 1633, 1657, 1675, 1710, 3003, 3010, 3041, 3070, 3074, 3106, 3147, 3165, 3168, 3181, 3184, 3413, 3566, 3668
Zero-point energy: 601.7 kJ/mol
Entropy at 298.15 K (vibrations below 60 cm^-1 counted as 60): 472.7 J/(mol K)
Rotational constants (GHz): 1.441, 0.432, 0.400